# Bond dissociation enthalpy by substituent, calculated (gas phase, 298.15 K, ±1.9 kJ/mol)

substituent: molecule; product; bond dissociation enthalpy (kJ/mol)
hydroxy: N#CCCCCCO; N#CCCC[CH]CO + [H]; 416
trifluoromethyl: N#CCCCCCC(F)(F)F; N#CCCC[CH]CC(F)(F)F + [H]; 415
acetoxy: CC(=O)OCCCCCC#N; CC(=O)OC[CH]CCCC#N + [H]; 408
hydroxymethyl: N#CCCCCCCO; N#CCCC[CH]CCO + [H]; 410
methoxy: COCCCCCC#N; COC[CH]CCCC#N + [H]; 414
nitro: N#CCCCCC[N+](=O)[O-]; N#CCCC[CH]C[N+](=O)[O-] + [H]; 414
tert-butyl: CC(C)(C)CCCCCC#N; CC(C)(C)C[CH]CCCC#N + [H]; 412
methoxycarbonyl: COC(=O)CCCCCC#N; COC(=O)C[CH]CCCC#N + [H]; 415
benzyl: N#CCCCCCCc1ccccc1; N#CCCC[CH]CCc1ccccc1 + [H]; 405
cyclopropyl: N#CCCCCCC1CC1; N#CCCC[CH]CC1CC1 + [H]; 415
acetamido: CC(=O)NCCCCCC#N; CC(=O)NC[CH]CCCC#N + [H]; 416
methylthio: CSCCCCCC#N; CSC[CH]CCCC#N + [H]; 409
vinyl: C=CCCCCCC#N; C=CC[CH]CCCC#N + [H]; 416
mercapto: N#CCCCCCS; N#CCCC[CH]CS + [H]; 409
fluoro: N#CCCCCCF; N#CCCC[CH]CF + [H]; 416
methylsulfonyl: CS(=O)(=O)CCCCCC#N; CS(=O)(=O)C[CH]CCCC#N + [H]; 409
H: CCCCCC#N; C[CH]CCCC#N + [H]; 414
bromo: N#CCCCCCBr; N#CCCC[CH]CBr + [H]; 405
dimethylamino: CN(C)CCCCCC#N; CN(C)C[CH]CCCC#N + [H]; 411
carbamoyl: N#CCCCCCC(N)=O; N#CCCC[CH]CC(N)=O + [H]; 413
ethyl: CCCCCCCC#N; CCC[CH]CCCC#N + [H]; 411
amino: N#CCCCCCN; N#CCCC[CH]CN + [H]; 414
phenyl: N#CCCCCCc1ccccc1; N#CCCC[CH]Cc1ccccc1 + [H]; 413
formyl: N#CCCCCCC=O; N#CCCC[CH]CC=O + [H]; 413
isopropyl: CC(C)CCCCCC#N; CC(C)C[CH]CCCC#N + [H]; 413
cyano: N#CCCCCCC#N; N#CC[CH]CCCC#N + [H]; 421
acetyl: CC(=O)CCCCCC#N; CC(=O)C[CH]CCCC#N + [H]; 415
aminomethyl: N#CCCCCCCN; N#CCCC[CH]CCN + [H]; 403
carboxy: N#CCCCCCC(=O)O; N#CCCC[CH]CC(=O)O + [H]; 418
ethynyl: C#CCCCCCC#N; C#CC[CH]CCCC#N + [H]; 418
chloro: N#CCCCCCCl; N#CCCC[CH]CCl + [H]; 411
methyl: CCCCCCC#N; CC[CH]CCCC#N + [H]; 415